Reaction enthalpies from bond strengths (calculated, gas phase, 298.15 K, bond dissociation enthalpies in kJ/mol, machine-learned potential, ±2 kJ/mol)

O=S1(=O)CCC=C1c1ccco1 + ClCl → O=S1(=O)CCC=C1c1occc1Cl + Cl
Broken: C-H in O=S1(=O)CCC=C1c1ccco1 508.3, Cl-Cl in ClCl 242.0
Formed: C-Cl in O=S1(=O)CCC=C1c1occc1Cl 418.5, H-Cl in Cl 431.1
ΔH = 750.3 - 849.6 = -99.3 kJ/mol